Computed effects of one substituent (gas phase, 298.15 K, machine-learned potential, ±2 kJ/mol):

Bond dissociation enthalpy

{"substituent": "hydroxy", "molecule": "CN(C)CCCCO", "product": "CN(C)C[CH]CCO + [H]", "bond_dissociation_enthalpy_kj_per_mol": 408.2}
{"substituent": "hydroxymethyl", "molecule": "CN(C)CCCCCO", "product": "CN(C)C[CH]CCCO + [H]", "bond_dissociation_enthalpy_kj_per_mol": 408.7}
{"substituent": "methylthio", "molecule": "CSCCCCN(C)C", "product": "CSCC[CH]CN(C)C + [H]", "bond_dissociation_enthalpy_kj_per_mol": 409.6}
{"substituent": "acetyl", "molecule": "CC(=O)CCCCN(C)C", "product": "CC(=O)CC[CH]CN(C)C + [H]", "bond_dissociation_enthalpy_kj_per_mol": 410.0}
{"substituent": "phenyl", "molecule": "CN(C)CCCCc1ccccc1", "product": "CN(C)C[CH]CCc1ccccc1 + [H]", "bond_dissociation_enthalpy_kj_per_mol": 410.0}
{"substituent": "methoxycarbonyl", "molecule": "COC(=O)CCCCN(C)C", "product": "COC(=O)CC[CH]CN(C)C + [H]", "bond_dissociation_enthalpy_kj_per_mol": 410.5}
{"substituent": "amino", "molecule": "CN(C)CCCCN", "product": "CN(C)C[CH]CCN + [H]", "bond_dissociation_enthalpy_kj_per_mol": 410.9}
{"substituent": "mercapto", "molecule": "CN(C)CCCCS", "product": "CN(C)C[CH]CCS + [H]", "bond_dissociation_enthalpy_kj_per_mol": 411.0}
{"substituent": "aminomethyl", "molecule": "CN(C)CCCCCN", "product": "CN(C)C[CH]CCCN + [H]", "bond_dissociation_enthalpy_kj_per_mol": 411.5}
{"substituent": "tert-butyl", "molecule": "CN(C)CCCCC(C)(C)C", "product": "CN(C)C[CH]CCC(C)(C)C + [H]", "bond_dissociation_enthalpy_kj_per_mol": 412.0}
{"substituent": "H", "molecule": "CCCCN(C)C", "product": "CC[CH]CN(C)C + [H]", "bond_dissociation_enthalpy_kj_per_mol": 412.1}
{"substituent": "formyl", "molecule": "CN(C)CCCCC=O", "product": "CN(C)C[CH]CCC=O + [H]", "bond_dissociation_enthalpy_kj_per_mol": 412.2}
{"substituent": "nitro", "molecule": "CN(C)CCCC[N+](=O)[O-]", "product": "CN(C)C[CH]CC[N+](=O)[O-] + [H]", "bond_dissociation_enthalpy_kj_per_mol": 413.1}
{"substituent": "methylsulfonyl", "molecule": "CN(C)CCCCS(C)(=O)=O", "product": "CN(C)C[CH]CCS(C)(=O)=O + [H]", "bond_dissociation_enthalpy_kj_per_mol": 413.2}
{"substituent": "bromo", "molecule": "CN(C)CCCCBr", "product": "CN(C)C[CH]CCBr + [H]", "bond_dissociation_enthalpy_kj_per_mol": 413.7}
{"substituent": "trifluoromethyl", "molecule": "CN(C)CCCCC(F)(F)F", "product": "CN(C)C[CH]CCC(F)(F)F + [H]", "bond_dissociation_enthalpy_kj_per_mol": 413.7}
{"substituent": "fluoro", "molecule": "CN(C)CCCCF", "product": "CN(C)C[CH]CCF + [H]", "bond_dissociation_enthalpy_kj_per_mol": 413.8}
{"substituent": "chloro", "molecule": "CN(C)CCCCCl", "product": "CN(C)C[CH]CCCl + [H]", "bond_dissociation_enthalpy_kj_per_mol": 413.8}
{"substituent": "methoxy", "molecule": "COCCCCN(C)C", "product": "COCC[CH]CN(C)C + [H]", "bond_dissociation_enthalpy_kj_per_mol": 413.9}
{"substituent": "cyano", "molecule": "CN(C)CCCCC#N", "product": "CN(C)C[CH]CCC#N + [H]", "bond_dissociation_enthalpy_kj_per_mol": 414.5}

{"substituent": "cyclopropyl", "molecule": "O=C(CCO)c1cccc(C2CC2)c1", "product": "O=[C]c1cccc(C2CC2)c1 + [CH2]CO", "bond_dissociation_enthalpy_kj_per_mol": 362.5}
{"substituent": "methyl", "molecule": "Cc1cccc(C(=O)CCO)c1", "product": "Cc1cccc([C]=O)c1 + [CH2]CO", "bond_dissociation_enthalpy_kj_per_mol": 363.0}
{"substituent": "aminomethyl", "molecule": "NCc1cccc(C(=O)CCO)c1", "product": "NCc1cccc([C]=O)c1 + [CH2]CO", "bond_dissociation_enthalpy_kj_per_mol": 363.1}
{"substituent": "isopropyl", "molecule": "CC(C)c1cccc(C(=O)CCO)c1", "product": "CC(C)c1cccc([C]=O)c1 + [CH2]CO", "bond_dissociation_enthalpy_kj_per_mol": 363.1}
{"substituent": "hydroxymethyl", "molecule": "O=C(CCO)c1cccc(CO)c1", "product": "O=[C]c1cccc(CO)c1 + [CH2]CO", "bond_dissociation_enthalpy_kj_per_mol": 363.4}
{"substituent": "tert-butyl", "molecule": "CC(C)(C)c1cccc(C(=O)CCO)c1", "product": "CC(C)(C)c1cccc([C]=O)c1 + [CH2]CO", "bond_dissociation_enthalpy_kj_per_mol": 363.6}
{"substituent": "phenyl", "molecule": "O=C(CCO)c1cccc(-c2ccccc2)c1", "product": "O=[C]c1cccc(-c2ccccc2)c1 + [CH2]CO", "bond_dissociation_enthalpy_kj_per_mol": 363.6}
{"substituent": "amino", "molecule": "Nc1cccc(C(=O)CCO)c1", "product": "Nc1cccc([C]=O)c1 + [CH2]CO", "bond_dissociation_enthalpy_kj_per_mol": 363.7}
{"substituent": "methylthio", "molecule": "CSc1cccc(C(=O)CCO)c1", "product": "CSc1cccc([C]=O)c1 + [CH2]CO", "bond_dissociation_enthalpy_kj_per_mol": 364.0}
{"substituent": "methoxy", "molecule": "COc1cccc(C(=O)CCO)c1", "product": "COc1cccc([C]=O)c1 + [CH2]CO", "bond_dissociation_enthalpy_kj_per_mol": 364.1}
{"substituent": "chloro", "molecule": "O=C(CCO)c1cccc(Cl)c1", "product": "O=[C]c1cccc(Cl)c1 + [CH2]CO", "bond_dissociation_enthalpy_kj_per_mol": 364.3}
{"substituent": "bromo", "molecule": "O=C(CCO)c1cccc(Br)c1", "product": "O=[C]c1cccc(Br)c1 + [CH2]CO", "bond_dissociation_enthalpy_kj_per_mol": 364.4}
{"substituent": "ethynyl", "molecule": "C#Cc1cccc(C(=O)CCO)c1", "product": "C#Cc1cccc([C]=O)c1 + [CH2]CO", "bond_dissociation_enthalpy_kj_per_mol": 364.4}
{"substituent": "hydroxy", "molecule": "O=C(CCO)c1cccc(O)c1", "product": "O=[C]c1cccc(O)c1 + [CH2]CO", "bond_dissociation_enthalpy_kj_per_mol": 364.6}
{"substituent": "acetoxy", "molecule": "CC(=O)Oc1cccc(C(=O)CCO)c1", "product": "CC(=O)Oc1cccc([C]=O)c1 + [CH2]CO", "bond_dissociation_enthalpy_kj_per_mol": 365.0}
{"substituent": "acetamido", "molecule": "CC(=O)Nc1cccc(C(=O)CCO)c1", "product": "CC(=O)Nc1cccc([C]=O)c1 + [CH2]CO", "bond_dissociation_enthalpy_kj_per_mol": 365.1}
{"substituent": "trifluoromethyl", "molecule": "O=C(CCO)c1cccc(C(F)(F)F)c1", "product": "O=[C]c1cccc(C(F)(F)F)c1 + [CH2]CO", "bond_dissociation_enthalpy_kj_per_mol": 365.5}
{"substituent": "formyl", "molecule": "O=Cc1cccc(C(=O)CCO)c1", "product": "O=[C]c1cccc(C=O)c1 + [CH2]CO", "bond_dissociation_enthalpy_kj_per_mol": 365.5}
{"substituent": "carboxy", "molecule": "O=C(O)c1cccc(C(=O)CCO)c1", "product": "O=[C]c1cccc(C(=O)O)c1 + [CH2]CO", "bond_dissociation_enthalpy_kj_per_mol": 365.8}
{"substituent": "cyano", "molecule": "N#Cc1cccc(C(=O)CCO)c1", "product": "N#Cc1cccc([C]=O)c1 + [CH2]CO", "bond_dissociation_enthalpy_kj_per_mol": 366.0}

Proton affinity

{"substituent": "nitro", "molecule": "CN(C)C(N)C(=O)OC[N+](=O)[O-]", "product": "CN(C)C([NH3+])C(=O)OC[N+](=O)[O-]", "proton_affinity_kj_per_mol": 906.3}
{"substituent": "cyano", "molecule": "CN(C)C(N)C(=O)OCC#N", "product": "CN(C)C([NH3+])C(=O)OCC#N", "proton_affinity_kj_per_mol": 907.5}
{"substituent": "fluoro", "molecule": "CN(C)C(N)C(=O)OCF", "product": "CN(C)C([NH3+])C(=O)OCF", "proton_affinity_kj_per_mol": 910.3}
{"substituent": "bromo", "molecule": "CN(C)C(N)C(=O)OCBr", "product": "CN(C)C([NH3+])C(=O)OCBr", "proton_affinity_kj_per_mol": 917.5}
{"substituent": "methylsulfonyl", "molecule": "CN(C)C(N)C(=O)OCS(C)(=O)=O", "product": "CN(C)C([NH3+])C(=O)OCS(C)(=O)=O", "proton_affinity_kj_per_mol": 926.3}
{"substituent": "carboxy", "molecule": "CN(C)C(N)C(=O)OCC(=O)O", "product": "CN(C)C([NH3+])C(=O)OCC(=O)O", "proton_affinity_kj_per_mol": 927.6}
{"substituent": "H", "molecule": "COC(=O)C(N)N(C)C", "product": "COC(=O)C([NH3+])N(C)C", "proton_affinity_kj_per_mol": 928.0}
{"substituent": "formyl", "molecule": "CN(C)C(N)C(=O)OCC=O", "product": "CN(C)C([NH3+])C(=O)OCC=O", "proton_affinity_kj_per_mol": 929.1}
{"substituent": "methyl", "molecule": "CCOC(=O)C(N)N(C)C", "product": "CCOC(=O)C([NH3+])N(C)C", "proton_affinity_kj_per_mol": 933.4}
{"substituent": "methylthio", "molecule": "CSCOC(=O)C(N)N(C)C", "product": "CSCOC(=O)C([NH3+])N(C)C", "proton_affinity_kj_per_mol": 933.4}
{"substituent": "amino", "molecule": "CN(C)C(N)C(=O)OCN", "product": "CN(C)C([NH3+])C(=O)OCN", "proton_affinity_kj_per_mol": 933.7}
{"substituent": "ethyl", "molecule": "CCCOC(=O)C(N)N(C)C", "product": "CCCOC(=O)C([NH3+])N(C)C", "proton_affinity_kj_per_mol": 933.9}
{"substituent": "vinyl", "molecule": "C=CCOC(=O)C(N)N(C)C", "product": "C=CCOC(=O)C([NH3+])N(C)C", "proton_affinity_kj_per_mol": 934.5}
{"substituent": "tert-butyl", "molecule": "CN(C)C(N)C(=O)OCC(C)(C)C", "product": "CN(C)C([NH3+])C(=O)OCC(C)(C)C", "proton_affinity_kj_per_mol": 934.6}
{"substituent": "isopropyl", "molecule": "CC(C)COC(=O)C(N)N(C)C", "product": "CC(C)COC(=O)C([NH3+])N(C)C", "proton_affinity_kj_per_mol": 936.3}
{"substituent": "cyclopropyl", "molecule": "CN(C)C(N)C(=O)OCC1CC1", "product": "CN(C)C([NH3+])C(=O)OCC1CC1", "proton_affinity_kj_per_mol": 939.3}
{"substituent": "acetamido", "molecule": "CC(=O)NCOC(=O)C(N)N(C)C", "product": "CC(=O)NCOC(=O)C([NH3+])N(C)C", "proton_affinity_kj_per_mol": 947.4}
{"substituent": "aminomethyl", "molecule": "CN(C)C(N)C(=O)OCCN", "product": "CN(C)C([NH3+])C(=O)OCCN", "proton_affinity_kj_per_mol": 952.0}
{"substituent": "carbamoyl", "molecule": "CN(C)C(N)C(=O)OCC(N)=O", "product": "CN(C)C([NH3+])C(=O)OCC(N)=O", "proton_affinity_kj_per_mol": 959.6}
{"substituent": "benzyl", "molecule": "CN(C)C(N)C(=O)OCCc1ccccc1", "product": "CN(C)C([NH3+])C(=O)OCCc1ccccc1", "proton_affinity_kj_per_mol": 960.0}